Bond strengths, computed (isolated molecules, 298.15 K, machine-learned potential, ±0.02 eV):

**Nc1cocc1C=O**

{"bond": "C-N", "radicals_formed": "[NH2] + O=Cc1[c]coc1", "bond_dissociation_enthalpy_ev": 4.663}
{"bond": "C-C", "radicals_formed": "Nc1[c]coc1 + [CH]=O", "bond_dissociation_enthalpy_ev": 4.557}
{"bond": "N-H", "radicals_formed": "[NH]c1cocc1C=O + [H]", "bond_dissociation_enthalpy_ev": 3.727}
{"bond": "C-H", "radicals_formed": "Nc1[c]occ1C=O + [H]", "bond_dissociation_enthalpy_ev": 5.246}
{"bond": "C-H", "radicals_formed": "Nc1co[c]c1C=O + [H]", "bond_dissociation_enthalpy_ev": 5.219}
{"bond": "C-H", "radicals_formed": "Nc1cocc1[C]=O + [H]", "bond_dissociation_enthalpy_ev": 3.769}

**FC(F)(F)C1CCOC1**

{"bond": "C-F", "radicals_formed": "[F] + F[C](F)C1CCOC1", "bond_dissociation_enthalpy_ev": 5.539}
{"bond": "C-C", "radicals_formed": "F[C](F)F + [CH]1CCOC1", "bond_dissociation_enthalpy_ev": 4.290}
{"bond": "C-H", "radicals_formed": "FC(F)(F)[C]1CCOC1 + [H]", "bond_dissociation_enthalpy_ev": 4.321}
{"bond": "C-H", "radicals_formed": "FC(F)(F)C1[CH]COC1 + [H]", "bond_dissociation_enthalpy_ev": 4.311}
{"bond": "C-H", "radicals_formed": "FC(F)(F)C1C[CH]OC1 + [H]", "bond_dissociation_enthalpy_ev": 4.108}
{"bond": "C-H", "radicals_formed": "FC(F)(F)C1[CH]OCC1 + [H]", "bond_dissociation_enthalpy_ev": 4.065}

**C1CC2NCOCC2N1**

{"bond": "C-H", "radicals_formed": "[CH]1CC2NCOCC2N1 + [H]", "bond_dissociation_enthalpy_ev": 3.913}
{"bond": "C-H", "radicals_formed": "[CH]1CNC2COCNC12 + [H]", "bond_dissociation_enthalpy_ev": 4.268}
{"bond": "C-H", "radicals_formed": "C1C[C]2NCOCC2N1 + [H]", "bond_dissociation_enthalpy_ev": 4.156}
{"bond": "N-H", "radicals_formed": "C1CC2[N]COCC2N1 + [H]", "bond_dissociation_enthalpy_ev": 4.253}
{"bond": "C-H", "radicals_formed": "[CH]1NC2CCNC2CO1 + [H]", "bond_dissociation_enthalpy_ev": 4.041}
{"bond": "C-H", "radicals_formed": "[CH]1OCNC2CCNC12 + [H]", "bond_dissociation_enthalpy_ev": 4.105}
{"bond": "C-H", "radicals_formed": "C1CC2NCOC[C]2N1 + [H]", "bond_dissociation_enthalpy_ev": 3.978}
{"bond": "N-H", "radicals_formed": "C1CC2NCOCC2[N]1 + [H]", "bond_dissociation_enthalpy_ev": 4.006}

**C=CC=CCC(=O)OC**

{"bond": "C-C", "radicals_formed": "[CH]=C + [CH]=CCC(=O)OC", "bond_dissociation_enthalpy_ev": 5.041}
{"bond": "C-C", "radicals_formed": "[CH]=CC=C + [CH2]C(=O)OC", "bond_dissociation_enthalpy_ev": 4.234}
{"bond": "C-C", "radicals_formed": "[CH2]C=CC=C + CO[C]=O", "bond_dissociation_enthalpy_ev": 3.175}
{"bond": "C-O", "radicals_formed": "C=CC=CC[C]=O + C[O]", "bond_dissociation_enthalpy_ev": 4.339}
{"bond": "C-O", "radicals_formed": "C=CC=CCC([O])=O + [CH3]", "bond_dissociation_enthalpy_ev": 3.805}
{"bond": "C-H", "radicals_formed": "[CH]=CC=CCC(=O)OC + [H]", "bond_dissociation_enthalpy_ev": 4.848}
{"bond": "C-H", "radicals_formed": "C=[C]C=CCC(=O)OC + [H]", "bond_dissociation_enthalpy_ev": 4.366}
{"bond": "C-H", "radicals_formed": "C=C[C]=CCC(=O)OC + [H]", "bond_dissociation_enthalpy_ev": 4.445}
{"bond": "C-H", "radicals_formed": "C=CC=[C]CC(=O)OC + [H]", "bond_dissociation_enthalpy_ev": 4.809}
{"bond": "C-H", "radicals_formed": "C=CC=C[CH]C(=O)OC + [H]", "bond_dissociation_enthalpy_ev": 3.369}
{"bond": "C-H", "radicals_formed": "[CH2]OC(=O)CC=CC=C + [H]", "bond_dissociation_enthalpy_ev": 4.315}

**C=CCOC(=O)O**

{"bond": "C-C", "radicals_formed": "[CH]=C + [CH2]OC(=O)O", "bond_dissociation_enthalpy_ev": 4.342}
{"bond": "C-O", "radicals_formed": "[CH2]C=C + [O]C(=O)O", "bond_dissociation_enthalpy_ev": 3.231}
{"bond": "C-O", "radicals_formed": "C=CC[O] + O=[C]O", "bond_dissociation_enthalpy_ev": 4.416}
{"bond": "C-O", "radicals_formed": "C=CCO[C]=O + [OH]", "bond_dissociation_enthalpy_ev": 4.843}
{"bond": "C-H", "radicals_formed": "[CH]=CCOC(=O)O + [H]", "bond_dissociation_enthalpy_ev": 4.853}
{"bond": "C-H", "radicals_formed": "C=[C]COC(=O)O + [H]", "bond_dissociation_enthalpy_ev": 4.767}
{"bond": "C-H", "radicals_formed": "C=C[CH]OC(=O)O + [H]", "bond_dissociation_enthalpy_ev": 3.631}
{"bond": "O-H", "radicals_formed": "C=CCOC([O])=O + [H]", "bond_dissociation_enthalpy_ev": 4.775}

**C#CC1CC1S(C)(=O)=O**

{"bond": "C-C", "radicals_formed": "[C]#C + CS(=O)(=O)C1[CH]C1", "bond_dissociation_enthalpy_ev": 5.826}
{"bond": "C-S", "radicals_formed": "C#CC1[CH]C1 + C[S](=O)=O", "bond_dissociation_enthalpy_ev": 3.587}
{"bond": "C-S", "radicals_formed": "C#CC1CC1[S](=O)=O + [CH3]", "bond_dissociation_enthalpy_ev": 3.187}
{"bond": "C-H", "radicals_formed": "[C]#CC1CC1S(C)(=O)=O + [H]", "bond_dissociation_enthalpy_ev": 5.749}
{"bond": "C-H", "radicals_formed": "C#C[C]1CC1S(C)(=O)=O + [H]", "bond_dissociation_enthalpy_ev": 4.321}
{"bond": "C-H", "radicals_formed": "C#CC1[CH]C1S(C)(=O)=O + [H]", "bond_dissociation_enthalpy_ev": 4.822}
{"bond": "C-H", "radicals_formed": "C#CC1C[C]1S(C)(=O)=O + [H]", "bond_dissociation_enthalpy_ev": 4.772}
{"bond": "C-H", "radicals_formed": "C#CC1CC1S([CH2])(=O)=O + [H]", "bond_dissociation_enthalpy_ev": 4.534}